Reaction thermochemistry, computed (isolated molecules, 298.15 K, ±0.6 kcal/mol)

reaction: heat of reaction (kcal/mol)
Nc1ccccc1F + O[N+](=O)[O-] = Nc1cccc([N+](=O)[O-])c1F + O: -23.7
C=CC=CC=CCl + Cl = CC(Cl)C=CC=CCl: -12.2
C#CCCOS(=O)(=O)O + ClCl = C#CCC(Cl)OS(=O)(=O)O + Cl: -28.1